Conformers (computed, gas phase, atoms numbered as in the SMILES, hydrogens last, from a machine-learned potential, ±0.1 kcal/mol)

**N[C@@H](OC(=O)[C@@H]1CC[C@@H](Cl)[C@H]2CCCS[C@@H]21)C(F)(F)F**

conformer: shape | ΔE (kcal/mol)
- 1: H21-N1-C2-O3 70°; N1-C2-O3-C4 -139°; C2-O3-C4-O5 0°; O3-C4-C6-C7 -106°; N1-C2-C17-F18 -53° | 0.00
- 2: H21-N1-C2-O3 71°; N1-C2-O3-C4 -141°; C2-O3-C4-O5 0°; O3-C4-C6-C7 -112°; N1-C2-C17-F18 -54° | 0.00
- 3: H21-N1-C2-O3 -49°; N1-C2-O3-C4 -71°; C2-O3-C4-O5 -6°; O3-C4-C6-C7 67°; N1-C2-C17-F18 -56° | 0.25
- 4: H21-N1-C2-O3 63°; N1-C2-O3-C4 61°; C2-O3-C4-O5 -1°; O3-C4-C6-C7 -80°; N1-C2-C17-F18 -154° | 1.64
- 5: H21-N1-C2-O3 70°; N1-C2-O3-C4 -141°; C2-O3-C4-O5 0°; O3-C4-C6-C7 -143°; N1-C2-C17-F18 65° | 1.95

**N[C@@H](OC(=O)[C@@H]1CO[C@@H]2NC[C@@H]21)c1nnsn1**

- 1: H18-N1-C2-O3 -62°; N1-C2-O3-C4 -75°; C2-O3-C4-O5 1°; O3-C4-C6-C7 167°; N1-C2-C13-N14 -42° | 0.00
- 2: H18-N1-C2-O3 -58°; N1-C2-O3-C4 -178°; C2-O3-C4-O5 5°; O3-C4-C6-C7 -166°; N1-C2-C13-N14 -83° | 0.97
- 3: H18-N1-C2-O3 -59°; N1-C2-O3-C4 -176°; C2-O3-C4-O5 4°; O3-C4-C6-C7 -166°; N1-C2-C13-N14 98° | 1.10
- 4: H18-N1-C2-O3 63°; N1-C2-O3-C4 -176°; C2-O3-C4-O5 1°; O3-C4-C6-C7 -38°; N1-C2-C13-N14 101° | 1.73
- 5: H18-N1-C2-O3 -58°; N1-C2-O3-C4 -176°; C2-O3-C4-O5 3°; O3-C4-C6-C7 -52°; N1-C2-C13-N14 -77° | 2.38

**N[C@@H](OC(=O)[C@@H]1CO[C@@H]2NC[C@H]21)c1nnsn1**

- 1: H18-N1-C2-O3 63°; N1-C2-O3-C4 -174°; C2-O3-C4-O5 4°; O3-C4-C6-C7 -151°; N1-C2-C13-N14 -73° | 0.00
- 2: H18-N1-C2-O3 64°; N1-C2-O3-C4 -177°; C2-O3-C4-O5 3°; O3-C4-C6-C7 -164°; N1-C2-C13-N14 95° | 0.18
- 3: H18-N1-C2-O3 -59°; N1-C2-O3-C4 -174°; C2-O3-C4-O5 2°; O3-C4-C6-C7 -143°; N1-C2-C13-N14 99° | 0.22
- 4: H18-N1-C2-O3 -67°; N1-C2-O3-C4 69°; C2-O3-C4-O5 -3°; O3-C4-C6-C7 -75°; N1-C2-C13-N14 -169° | 0.25
- 5: H18-N1-C2-O3 63°; N1-C2-O3-C4 -174°; C2-O3-C4-O5 -1°; O3-C4-C6-C7 -72°; N1-C2-C13-N14 101° | 0.70

**N[C@@H](OC(=O)[C@@H]1CO[C@H]2NC[C@H]21)c1nnsn1**

- 1: H18-N1-C2-O3 -58°; N1-C2-O3-C4 -173°; C2-O3-C4-O5 -1°; O3-C4-C6-C7 -65°; N1-C2-C13-N14 99° | 0.00
- 2: H18-N1-C2-O3 -57°; N1-C2-O3-C4 -176°; C2-O3-C4-O5 6°; O3-C4-C6-C7 -176°; N1-C2-C13-N14 -79° | 0.23
- 3: H18-N1-C2-O3 64°; N1-C2-O3-C4 -174°; C2-O3-C4-O5 1°; O3-C4-C6-C7 -63°; N1-C2-C13-N14 -78° | 0.76
- 4: H18-N1-C2-O3 56°; N1-C2-O3-C4 70°; C2-O3-C4-O5 -7°; O3-C4-C6-C7 -76°; N1-C2-C13-N14 5° | 0.99
- 5: H18-N1-C2-O3 -57°; N1-C2-O3-C4 -180°; C2-O3-C4-O5 5°; O3-C4-C6-C7 64°; N1-C2-C13-N14 -85° | 1.68